# Tautomers (computed, gas phase, 298.15 K, from a machine-learned potential, ±0.3 kcal/mol)

| tautomer A | tautomer B | ΔH (A to B) (kcal/mol) | ΔG (A to B) (kcal/mol) | B at equilibrium (%) |
| --- | --- | --- | --- | --- |
| N=c1nc[nH]o1 | Nc1ncno1 | -24.4 | -24.5 | >99 |
| N=c1[nH]cno1 | Nc1ncno1 | -12.0 | -11.9 | >99 |